# Reaction enthalpies from bond strengths, computed (gas phase, 298.15 K, bond dissociation enthalpies in kJ/mol, from a machine-learned potential, ±1.8 kJ/mol)

C=C(C)CCC + C → C=C(C)CCCC + [H][H]; broken C-H in C=C(C)CCC 423.5, C-H in C 438.0; formed C-C in C=C(C)CCCC 373.5, H-H in [H][H] 435.4; ΔH 861.5 - 808.9 = 52.6 kJ/mol